Enthalpies of homolysis, calculated (gas phase, 298.15 K, machine-learned potential, ±2 kJ/mol):

CN(C)c1ccccc1C(C)(C)C

bond: radicals formed | enthalpy of homolysis (kJ/mol)
- C-H: CN(C)c1cc[c]cc1C(C)(C)C + hydrogen atom, [H] | 471
- C-H: CN(C)c1c[c]ccc1C(C)(C)C + hydrogen atom, [H] | 470
- C-H: CN(C)c1[c]cccc1C(C)(C)C + hydrogen atom, [H] | 467
- C-H: CN(C)c1ccc[c]c1C(C)(C)C + hydrogen atom, [H] | 461
- C-H: [CH2]C(C)(C)c1ccccc1N(C)C + hydrogen atom, [H] | 424
- C-H: [CH2]N(C)c1ccccc1C(C)(C)C + hydrogen atom, [H] | 385
- C-C: CN(C)c1[c]cccc1 + tert-butyl radical, C[C](C)C | 384
- C-N: C[N]C + CC(C)(C)c1[c]cccc1 | 368
- C-C: C[C](C)c1ccccc1N(C)C + methyl radical, [CH3] | 313
- C-N: methyl radical, [CH3] + C[N]c1ccccc1C(C)(C)C | 278

CN(C)c1ccccc1C(F)(F)F

- C-F: CN(C)c1ccccc1[C](F)F + fluorine atom, [F] | 497
- C-H: CN(C)c1ccc[c]c1C(F)(F)F + hydrogen atom, [H] | 475
- C-H: CN(C)c1cc[c]cc1C(F)(F)F + hydrogen atom, [H] | 475
- C-H: CN(C)c1[c]cccc1C(F)(F)F + hydrogen atom, [H] | 472
- C-H: CN(C)c1c[c]ccc1C(F)(F)F + hydrogen atom, [H] | 470
- C-C: CN(C)c1[c]cccc1 + F[C](F)F | 441
- C-H: [CH2]N(C)c1ccccc1C(F)(F)F + hydrogen atom, [H] | 386
- C-N: C[N]C + FC(F)(F)c1[c]cccc1 | 385
- C-N: methyl radical, [CH3] + C[N]c1ccccc1C(F)(F)F | 288

CN(C)c1ccccc1CN

- C-H: CN(C)c1cc[c]cc1CN + hydrogen atom, [H] | 472
- C-H: CN(C)c1c[c]ccc1CN + hydrogen atom, [H] | 470
- C-H: CN(C)c1ccc[c]c1CN + hydrogen atom, [H] | 469
- C-H: CN(C)c1[c]cccc1CN + hydrogen atom, [H] | 467
- N-H: CN(C)c1ccccc1C[NH] + hydrogen atom, [H] | 419
- C-N: C[N]C + NCc1[c]cccc1 | 389
- C-C: CN(C)c1[c]cccc1 + [CH2]N | 387
- C-H: [CH2]N(C)c1ccccc1CN + hydrogen atom, [H] | 386
- C-H: CN(C)c1ccccc1[CH]N + hydrogen atom, [H] | 331
- C-N: [CH2]c1ccccc1N(C)C + amino radical, [NH2] | 304
- C-N: methyl radical, [CH3] + C[N]c1ccccc1CN | 279

CN(C)c1ccccc1CO

- C-H: CN(C)c1cc[c]cc1CO + hydrogen atom, [H] | 473
- C-H: CN(C)c1c[c]ccc1CO + hydrogen atom, [H] | 471
- C-H: CN(C)c1ccc[c]c1CO + hydrogen atom, [H] | 470
- C-H: CN(C)c1[c]cccc1CO + hydrogen atom, [H] | 468
- O-H: CN(C)c1ccccc1C[O] + hydrogen atom, [H] | 444
- C-C: CN(C)c1[c]cccc1 + [CH2]O | 410
- C-N: C[N]C + OCc1[c]cccc1 | 396
- C-H: [CH2]N(C)c1ccccc1CO + hydrogen atom, [H] | 390
- C-O: [CH2]c1ccccc1N(C)C + hydroxyl radical, [OH] | 345
- C-H: CN(C)c1ccccc1[CH]O + hydrogen atom, [H] | 332
- C-N: methyl radical, [CH3] + C[N]c1ccccc1CO | 280

CN(C)c1ccccc1F

- C-F: CN(C)c1[c]cccc1 + fluorine atom, [F] | 507
- C-H: CN(C)c1c[c]ccc1F + hydrogen atom, [H] | 474
- C-H: CN(C)c1cc[c]cc1F + hydrogen atom, [H] | 474
- C-H: CN(C)c1ccc[c]c1F + hydrogen atom, [H] | 472
- C-H: CN(C)c1[c]cccc1F + hydrogen atom, [H] | 461
- C-N: C[N]C + Fc1[c]cccc1 | 388
- C-H: [CH2]N(C)c1ccccc1F + hydrogen atom, [H] | 375
- C-N: methyl radical, [CH3] + C[N]c1ccccc1F | 287

CN(C)c1ccccc1N

- C-H: CN(C)c1c[c]ccc1N + hydrogen atom, [H] | 473
- C-H: CN(C)c1ccc[c]c1N + hydrogen atom, [H] | 472
- C-H: CN(C)c1cc[c]cc1N + hydrogen atom, [H] | 472
- C-H: CN(C)c1[c]cccc1N + hydrogen atom, [H] | 469
- C-N: CN(C)c1[c]cccc1 + amino radical, [NH2] | 433
- C-N: C[N]C + Nc1[c]cccc1 | 400
- C-H: [CH2]N(C)c1ccccc1N + hydrogen atom, [H] | 386
- N-H: CN(C)c1ccccc1[NH] + hydrogen atom, [H] | 378
- C-N: methyl radical, [CH3] + C[N]c1ccccc1N | 270

CN(C)c1ccccc1N(C)C

- C-H: CN(C)c1c[c]ccc1N(C)C + hydrogen atom, [H] | 472
- C-H: CN(C)c1[c]cccc1N(C)C + hydrogen atom, [H] | 465
- C-N: C[N]C + CN(C)c1[c]cccc1 | 381
- C-H: [CH2]N(C)c1ccccc1N(C)C + hydrogen atom, [H] | 381
- C-N: methyl radical, [CH3] + C[N]c1ccccc1N(C)C | 283

CN(C)c1ccccc1O

- C-H: CN(C)c1ccc[c]c1O + hydrogen atom, [H] | 479
- C-H: CN(C)c1c[c]ccc1O + hydrogen atom, [H] | 473
- C-H: CN(C)c1cc[c]cc1O + hydrogen atom, [H] | 472
- C-H: CN(C)c1[c]cccc1O + hydrogen atom, [H] | 470
- C-O: CN(C)c1[c]cccc1 + hydroxyl radical, [OH] | 468
- C-N: C[N]C + Oc1[c]cccc1 | 405
- C-H: [CH2]N(C)c1ccccc1O + hydrogen atom, [H] | 390
- O-H: CN(C)c1ccccc1[O] + hydrogen atom, [H] | 347
- C-N: methyl radical, [CH3] + C[N]c1ccccc1O | 267